Deprotonation enthalpies, computed (gas phase, 298.15 K, machine-learned potential, ±0.5 kcal/mol)

CS(=O)(=O)N1CCOC(F)C1

| ion formed | atom | deprotonation enthalpy (kcal/mol) |
| --- | --- | --- |
| [CH2-]S(=O)(=O)N1CCOC(F)C1 | C | 360.3 |

CS(=O)(=O)N1CCOC(N)C1

| ion formed | atom | deprotonation enthalpy (kcal/mol) |
| --- | --- | --- |
| [CH2-]S(=O)(=O)N1CCOC(N)C1 | C | 362.9 |
| CS(=O)(=O)N1CCOC([NH-])C1 | N | 375.2 |

CS(=O)(=O)N1CCOC(S)C1

| ion formed | atom | deprotonation enthalpy (kcal/mol) |
| --- | --- | --- |
| CS(=O)(=O)N1CCOC([S-])C1 | S | 336.6 |
| [CH2-]S(=O)(=O)N1CCOC(S)C1 | C | 358.9 |

CS(=O)(=O)N1CCOC([N+](=O)[O-])C1

| ion formed | atom | deprotonation enthalpy (kcal/mol) |
| --- | --- | --- |
| CS(=O)(=O)N1CCO[C-]([N+](=O)[O-])C1 | C | 344.2 |
| [CH2-]S(=O)(=O)N1CCOC([N+](=O)[O-])C1 | C | 357.0 |

CS(=O)(=O)N1CCOC(c2ccccc2)C1

| ion formed | atom | deprotonation enthalpy (kcal/mol) |
| --- | --- | --- |
| [CH2-]S(=O)(=O)N1CCOC(c2ccccc2)C1 | C | 362.0 |

CS(=O)(=O)N1CCOCC1

| ion formed | atom | deprotonation enthalpy (kcal/mol) |
| --- | --- | --- |
| [CH2-]S(=O)(=O)N1CCOCC1 | C | 363.2 |

CSC1CN(C(C)=O)CCO1

| ion formed | atom | deprotonation enthalpy (kcal/mol) |
| --- | --- | --- |
| [CH2-]C(=O)N1CCOC(SC)C1 | C | 370.8 |